Bond lengths and angles (calculated, gas phase, atoms numbered as in the SMILES, hydrogens last):

C=C[C@]1(C(N)=O)c2cc(C(C)=O)ccc2N[C@H]1OCC:

bond	length (Å)
C1=C2	1.331
C2-C3	1.511
C3-C4	1.534
C4-N5	1.354
C4=O6	1.218
C3-C7	1.508
C7:C8	1.383
C8:C9	1.401
C9-C10	1.487
C10-C11	1.510
C10=O12	1.216
C9:C13	1.400
C13:C14	1.386
C14:C15	1.393
C15-N16	1.385
N16-C17	1.447
C17-O18	1.409
O18-C19	1.429
C19-C20	1.507
C17-C3	1.575
C15:C7	1.396

angle	value (degrees)
C1-C2-C3	125.2
C2-C3-C4	108.5
C2-C3-C7	113.0
C2-C3-C17	109.2
C4-C3-C7	116.9
C4-C3-C17	107.1
C7-C3-C17	101.6
C3-C4-N5	116.7
C3-C4-O6	120.6
N5-C4-O6	122.7
C3-C7-C8	130.8
C3-C7-C15	108.7
C8-C7-C15	120.3
C7-C8-C9	119.4

C=C[C@]1(C(N)=O)c2cc(C(C)=O)ccc2N[C@@H]1OCC:

bond	length (Å)
C1=C2	1.331
C2-C3	1.506
C3-C4	1.539
C4-N5	1.351
C4=O6	1.217
C3-C7	1.513
C7:C8	1.376
C8:C9	1.406
C9-C10	1.486
C10-C11	1.510
C10=O12	1.217
C9:C13	1.397
C13:C14	1.393
C14:C15	1.388
C15-N16	1.384
N16-C17	1.448
C17-O18	1.408
O18-C19	1.427
C19-C20	1.508
C17-C3	1.565
C15:C7	1.401

angle	value (degrees)
C1-C2-C3	126.0
C2-C3-C4	110.3
C2-C3-C7	111.3
C2-C3-C17	113.2
C4-C3-C7	113.5
C4-C3-C17	107.0
C7-C3-C17	101.2
C3-C4-N5	116.5
C3-C4-O6	120.7
N5-C4-O6	122.8
C3-C7-C8	130.7
C3-C7-C15	108.5
C8-C7-C15	120.8
C7-C8-C9	119.2

COC(=O)c1cc(C)cc(SC)c1:

bond	length (Å)
C1-O2	1.431
O2-C3	1.342
C3=O4	1.207
C3-C5	1.487
C5:C6	1.390
C6:C7	1.396
C7-C8	1.503
C7:C9	1.389
C9:C10	1.400
C10-S11	1.757
S11-C12	1.795
C10:C13	1.389
C13:C5	1.395

angle	value (degrees)
C1-O2-C3	114.2
O2-C3-O4	123.1
O2-C3-C5	112.6
O4-C3-C5	124.3
C3-C5-C6	122.0
C3-C5-C13	117.0
C6-C5-C13	120.9
C5-C6-C7	120.0
C6-C7-C8	120.6
C6-C7-C9	118.9
C8-C7-C9	120.5
C7-C9-C10	121.4
C9-C10-S11	116.5
C9-C10-C13	119.3